**Bonds broken and formed, computed (isolated molecules, 298.15 K, bond dissociation enthalpies in kJ/mol, ±2 kJ/mol)**

CC(=O)C=CC(C)=O + C (methane) -> CC(C)=O (acetone) + C=CC(C)=O
Broken: C-C in CC(=O)C=CC(C)=O 395.3, C-H in C (methane) 438.0
Formed: C-C in CC(C)=O (acetone) 352.2, C-H in C=CC(C)=O 462.5
ΔH = 833.3 - 814.7 = 18.6 kJ/mol

CC(=O)C=CNC(C)=O + [H][H] (hydrogen) -> C=CNC(C)=O + CC=O (acetaldehyde)
Broken: C-C in CC(=O)C=CNC(C)=O 437.8, H-H in [H][H] (hydrogen) 435.4
Formed: C-H in C=CNC(C)=O 471.2, C-H in CC=O (acetaldehyde) 372.9
ΔH = 873.2 - 844.1 = 29.1 kJ/mol